Conformers (computed, gas phase, atoms numbered as in the SMILES, hydrogens last, machine-learned potential, ±0.4 kJ/mol)

**NC(=O)C/C(=N\O)c1ccc(N)cc1**

conformer	shape	energy above the lowest (kJ/mol)
1	H15-N1-C2-O3 -8°; N1-C2-C4-C5 -71°; C2-C4-C5-N6 90°; C5-N6-O7-H19 176°; C4-C5-C8-C9 -160°; hydrogen bond N1-H···O7 2.12 Å	0.00
2	H15-N1-C2-O3 -172°; N1-C2-C4-C5 -71°; C2-C4-C5-N6 90°; C5-N6-O7-H19 176°; C4-C5-C8-C9 -160°; hydrogen bond N1-H···O7 2.12 Å	0.19

**CCCC(=O)/C=C/CCO**

conformer	shape	energy above the lowest (kJ/mol)
1	C1-C2-C3-C4 179°; C2-C3-C4-O5 -1°; C3-C4-C6-C7 176°; C6-C7-C8-C9 -107°; C7-C8-C9-O10 65°	0.00
2	C1-C2-C3-C4 179°; C2-C3-C4-O5 1°; C3-C4-C6-C7 -1°; C6-C7-C8-C9 -127°; C7-C8-C9-O10 -61°	3.46
3	C1-C2-C3-C4 -62°; C2-C3-C4-O5 101°; C3-C4-C6-C7 -5°; C6-C7-C8-C9 -119°; C7-C8-C9-O10 -60°	4.41
4	C1-C2-C3-C4 71°; C2-C3-C4-O5 9°; C3-C4-C6-C7 -2°; C6-C7-C8-C9 11°; C7-C8-C9-O10 68°	4.72
5	C1-C2-C3-C4 -180°; C2-C3-C4-O5 0°; C3-C4-C6-C7 -177°; C6-C7-C8-C9 116°; C7-C8-C9-O10 63°	4.86

**CCCC(=O)/C=C\CCO**

conformer	shape	energy above the lowest (kJ/mol)
1	C1-C2-C3-C4 71°; C2-C3-C4-O5 11°; C3-C4-C6-C7 154°; C6-C7-C8-C9 97°; C7-C8-C9-O10 -58°; hydrogen bond O10-H···O5 1.94 Å	0.00
2	C1-C2-C3-C4 72°; C2-C3-C4-O5 11°; C3-C4-C6-C7 -153°; C6-C7-C8-C9 -96°; C7-C8-C9-O10 59°; hydrogen bond O10-H···O5 1.94 Å	0.26
3	C1-C2-C3-C4 -61°; C2-C3-C4-O5 117°; C3-C4-C6-C7 150°; C6-C7-C8-C9 97°; C7-C8-C9-O10 -59°; hydrogen bond O10-H···O5 1.93 Å	1.45
4	C1-C2-C3-C4 179°; C2-C3-C4-O5 0°; C3-C4-C6-C7 166°; C6-C7-C8-C9 86°; C7-C8-C9-O10 -180°	8.87
5	C1-C2-C3-C4 -72°; C2-C3-C4-O5 -8°; C3-C4-C6-C7 165°; C6-C7-C8-C9 85°; C7-C8-C9-O10 -179°	9.09

**NS(=O)(=O)C#C[C@@]1(/C=N/O)CCC[C@H]1/C=C/c1nnon1**

conformer	shape	energy above the lowest (kJ/mol)
1	H22-N1-S2-O3 -49°; C6-C7-C8-N9 -6°; C8-N9-O10-H25 -178°; C13-C14-C15-C16 -138°; C15-C16-C17-N18 13°	0.00
2	H22-N1-S2-O3 -49°; C6-C7-C8-N9 127°; C8-N9-O10-H25 179°; C13-C14-C15-C16 -134°; C15-C16-C17-N18 12°	0.82
3	H22-N1-S2-O3 46°; C6-C7-C8-N9 123°; C8-N9-O10-H25 180°; C13-C14-C15-C16 -125°; C15-C16-C17-N18 0°	5.01
4	H22-N1-S2-O3 131°; C6-C7-C8-N9 126°; C8-N9-O10-H25 179°; C13-C14-C15-C16 -123°; C15-C16-C17-N18 0°	7.25
5	H22-N1-S2-O3 -2°; C6-C7-C8-N9 131°; C8-N9-O10-H25 178°; C13-C14-C15-C16 -136°; C15-C16-C17-N18 5°	8.89

**NS(=O)(=O)C#C[C@@]1(/C=N\O)CCC[C@@H]1/C=C/c1nnon1**

conformer	shape	energy above the lowest (kJ/mol)
1	H22-N1-S2-O3 -179°; C6-C7-C8-N9 60°; C8-N9-O10-H25 179°; C13-C14-C15-C16 6°; C15-C16-C17-N18 1°	0.00
2	H22-N1-S2-O3 -179°; C6-C7-C8-N9 58°; C8-N9-O10-H25 -180°; C13-C14-C15-C16 137°; C15-C16-C17-N18 -3°	0.18
3	H22-N1-S2-O3 -5°; C6-C7-C8-N9 60°; C8-N9-O10-H25 -177°; C13-C14-C15-C16 151°; C15-C16-C17-N18 13°	0.32
4	H22-N1-S2-O3 131°; C6-C7-C8-N9 -66°; C8-N9-O10-H25 177°; C13-C14-C15-C16 -8°; C15-C16-C17-N18 0°	2.44
5	H22-N1-S2-O3 0°; C6-C7-C8-N9 60°; C8-N9-O10-H25 -178°; C13-C14-C15-C16 6°; C15-C16-C17-N18 0°	2.66

**NS(=O)(=O)C#C[C@@]1(/C=N\O)CCC[C@H]1/C=C/c1nnon1**

conformer	shape	energy above the lowest (kJ/mol)
1	H22-N1-S2-O3 117°; C6-C7-C8-N9 177°; C8-N9-O10-H25 -179°; C13-C14-C15-C16 -135°; C15-C16-C17-N18 10°	0.00
2	H22-N1-S2-O3 -179°; C6-C7-C8-N9 62°; C8-N9-O10-H25 -180°; C13-C14-C15-C16 -122°; C15-C16-C17-N18 3°	1.05
3	H22-N1-S2-O3 3°; C6-C7-C8-N9 177°; C8-N9-O10-H25 -180°; C13-C14-C15-C16 2°; C15-C16-C17-N18 2°	2.02
4	H22-N1-S2-O3 -47°; C6-C7-C8-N9 65°; C8-N9-O10-H25 179°; C13-C14-C15-C16 0°; C15-C16-C17-N18 -5°	5.97
5	H22-N1-S2-O3 -135°; C6-C7-C8-N9 180°; C8-N9-O10-H25 -179°; C13-C14-C15-C16 -128°; C15-C16-C17-N18 -1°	6.72